Enthalpies of isomers of C15H31N3O (calculated, gas phase, 298.15 K, ±0.013 eV)

isomer: ΔH relative to the lowest isomer listed (eV)
CCO/N=C/[C@H]1CCC[C@@](C)(NNC(C)(C)C)[C@@H]1C: 0.000
CCO/N=C/[C@H]1CCC[C@](C)(NNC(C)(C)C)[C@@H]1C: 0.027
CCO/N=C/[C@H]1CCC[C@](C)(NNC(C)(C)C)[C@H]1C: 0.049
CCO/N=C/[C@H]1CCC[C@@](C)(NNC(C)(C)C)[C@H]1C: 0.131